Geometry (calculated, gas phase, Å, at the energy minimum)

31
C14H16O
C -0.872 -1.501 2.514
H -0.810 -1.126 3.539
C -2.728 -1.585 0.817
H 1.418 -0.055 -1.849
C 0.449 -1.256 1.847
C -2.048 -0.884 1.812
C 2.583 1.952 -3.579
H 1.614 1.402 -0.915
C -2.452 0.416 2.110
C 2.072 0.429 -1.117
H -1.929 0.972 2.879
H -1.014 -2.581 2.602
H -3.817 2.012 1.677
C 3.480 0.582 -1.653
C 3.588 1.384 -2.913
C 0.640 -0.555 0.727
H 1.324 -1.688 2.321
C 2.002 -0.379 0.158
O 2.992 -0.852 0.680
H 4.110 1.035 -0.884
H -4.312 -1.561 -0.629
C -3.791 -1.002 0.137
H -5.016 0.748 -0.081
H -2.422 -2.595 0.575
H 2.766 2.513 -4.484
C -4.187 0.295 0.443
H 1.557 1.878 -3.248
H 3.912 -0.407 -1.817
H -0.190 -0.096 0.203
C -3.514 1.004 1.432
H 4.594 1.499 -3.303

Structure: C=CCCC(=O)/C=C/Cc1ccccc1